# Calculated electron affinities of radicals (gas phase, 298.15 K, from a machine-learned potential, ±0.5 kcal/mol)

| radical | anion | electron affinity (kcal/mol) |
| --- | --- | --- |
| [NH]C1CCSC(F)C1N | [NH-]C1CCSC(F)C1N | 31.4 |
| [NH]C1C(N)CCSC1F | [NH-]C1C(N)CCSC1F | 34.0 |
| C#CCC(=O)[CH]S | C#CCC(=O)[CH-]S | 44.1 |
| Cc1ccc([N]CC2(C(=O)Nc3cnccn3)CSC2)c(N)c1 | Cc1ccc([N-]CC2(C(=O)Nc3cnccn3)CSC2)c(N)c1 | 46.2 |
| Cc1ccc(NCC2(C(=O)Nc3cnccn3)CSC2)c([NH])c1 | Cc1ccc(NCC2(C(=O)Nc3cnccn3)CSC2)c([NH-])c1 | 47.3 |
| C#C[CH]C(=O)CS | C#C[CH-]C(=O)CS | 58.0 |
| C#CCC(=O)C[S] | C#CCC(=O)C[S-] | 60.5 |
| Cc1ccc(NCC2(C(=O)[N]c3cnccn3)CSC2)c(N)c1 | Cc1ccc(NCC2(C(=O)[N-]c3cnccn3)CSC2)c(N)c1 | 82.3 |
| [C]#CCC(=O)CS | [C-]#CCC(=O)CS | 82.9 |